Isomers of C5H8O2, calculated (gas phase, 298.15 K, from a machine-learned potential, ±0.014 eV)

| isomer | enthalpy above the lowest of these (eV) |
| --- | --- |
| O=CCCCC=O | 0.662 |
| C1CC1[C@@H]1COO1 | 4.659 |
| C=C(C)C(=O)OC | 0.415 |
| C=CCCOC=O | 0.750 |
| O=C(CO)C1CC1 | 1.070 |
| C[C@@H](C=O)CC=O | 0.633 |
| CCC(=C=O)CO | 1.199 |
| C=C(C)CC(=O)O | 0.000 |
| O=C[C@@H]1CCOC1 | 0.933 |
| C=C[C@@H](O)C(C)=O | 0.833 |
| C=C(C)OC(C)=O | 0.318 |
| OC=C=CCCO | 2.216 |